Conformers of ClC[C@H]1CCC=C[C@@H]1C1CCC1, computed (gas phase, atoms numbered as in the SMILES, hydrogens last, ±0.4 kJ/mol)

{"conformer": "1", "shape": "Cl1-C2-C3-C4 58°; C7-C8-C9-C10 170°", "energy_above_the_lowest_kj_per_mol": 0.00}
{"conformer": "2", "shape": "Cl1-C2-C3-C4 -65°; C7-C8-C9-C10 164°", "energy_above_the_lowest_kj_per_mol": 1.36}
{"conformer": "3", "shape": "Cl1-C2-C3-C4 66°; C7-C8-C9-C10 163°", "energy_above_the_lowest_kj_per_mol": 3.16}
{"conformer": "4", "shape": "Cl1-C2-C3-C4 -65°; C7-C8-C9-C10 53°", "energy_above_the_lowest_kj_per_mol": 5.42}
{"conformer": "5", "shape": "Cl1-C2-C3-C4 67°; C7-C8-C9-C10 52°", "energy_above_the_lowest_kj_per_mol": 9.26}